Tautomers (calculated, isolated molecules, 298.15 K, machine-learned potential, ±0.02 eV)

| tautomer A | tautomer B | ΔH (A to B) (eV) | ΔG (A to B) (eV) | B at equilibrium (%) |
| --- | --- | --- | --- | --- |
| CCc1nc2ccc(C=O)cc2[nH]1 | CC=c1nc2ccc(=CO)cc2[nH]1 | 1.533 | 1.523 | <1 |
| CCc1nc2ccc(C=O)cc2[nH]1 | CCC1=NC2=CC(C=O)C=CC2=N1 | 1.607 | 1.577 | <1 |
| CCc1nc2ccc(C=O)cc2[nH]1 | CCc1nc2cc(C=O)ccc2[nH]1 | 0.003 | 0.003 | 47 |
| CCc1nc2ccc(C=O)cc2[nH]1 | CCC1=Nc2cc(=CO)ccc2=N1 | 1.289 | 1.294 | <1 |
| C=CC(=O)C(=O)CN | C=CC(O)C(=O)C=N | 0.360 | 0.391 | <1 |
| C=CC(=O)C(=O)CN | CCC(=O)C(=O)C=N | -0.155 | -0.145 | >99 |
| C=CC(=O)C(=O)CN | CC=C(O)C(=O)C=N | -0.137 | -0.106 | 98 |
| C=CC(=O)C(=O)CN | C=CC(O)=C(O)C=N | 0.171 | 0.240 | <1 |
| Clc1cccc(Cc2cnn[nH]2)c1 | Clc1cccc(Cc2c[nH]nn2)c1 | -0.023 | -0.021 | 69 |
| Clc1cccc(Cc2cnn[nH]2)c1 | Clc1cccc(Cc2cn[nH]n2)c1 | -0.165 | -0.167 | >99 |
| C=CC(NC=Cc1ccc(F)cc1)SC | C=CC(N=CCc1ccc(F)cc1)SC | -0.047 | -0.047 | 86 |
| CSc1c[nH]c(C=O)n1 | CSC1=NC(C=O)N=C1 | 0.793 | 0.784 | <1 |
| CSc1c[nH]c(C=O)n1 | CSC1=NC(=CO)N=C1 | 0.483 | 0.504 | <1 |
| CSc1c[nH]c(C=O)n1 | CSc1cnc(C=O)[nH]1 | 0.033 | 0.045 | 15 |
| CC(=O)NCC(=O)C=CCOC(C)=O | C=C(O)OCC=CC(O)=CNC(C)=O | 1.489 | 1.564 | <1 |
| CC(=O)NCC(=O)C=CCOC(C)=O | C=C(O)NC=C(O)C=CCOC(=C)O | 2.644 | 2.705 | <1 |
| CC(=O)NCC(=O)C=CCOC(C)=O | C=C(O)OCCC=C(O)C=NC(C)=O | 1.562 | 1.637 | <1 |
| CC(=O)NCC(=O)C=CCOC(C)=O | CC(=O)N=CC(O)=CCCOC(C)=O | 0.395 | 0.463 | <1 |
| N#CCNC(=O)OCCc1ccccc1 | N#CCN=C(O)OCCc1ccccc1 | 0.788 | 0.764 | <1 |
| CC(C)CC(=O)C=CCC(N)=O | CC(C)CC(=O)C=CC=C(N)O | 0.710 | 0.683 | <1 |
| CC(C)CC(=O)C=CCC(N)=O | CC(C)C=C(O)CC=CC(N)=O | 0.403 | 0.406 | <1 |
| CC(C)CC(=O)C=CCC(N)=O | CC(C)CC(=O)C=CCC(=N)O | 0.601 | 0.636 | <1 |
| CC(C)CC(=O)C=CCC(N)=O | CC(C)CC(=O)CC=CC(N)=O | 0.099 | 0.081 | 4 |